**Tautomeric equilibria, calculated (isolated molecules, 298.15 K, ±0.5 kcal/mol)**

tautomer A: tautomer B; ΔH (A to B) (kcal/mol); ΔG (A to B) (kcal/mol)
C=C(O)OCOCC(C)(C)C: CC(=O)OCOCC(C)(C)C; -24.7; -25.4
C=C(O)OCOCC(C)C: CC(=O)OCOCC(C)C; -24.6; -25.3